Bonds broken and formed (calculated, gas phase, 298.15 K, bond dissociation enthalpies in kcal/mol, ±0.5 kcal/mol)

COc1nccc(S)n1 + C (methane) -> CS (methanethiol) + COc1ncccn1: ΔH 9.3 kcal/mol
  broken: S-C in COc1nccc(S)n1 85.4, C-H in C (methane) 104.7
  formed: S-C in CS (methanethiol) 74.4, C-H in COc1ncccn1 106.4